Enthalpies of isomers, computed (gas phase, 298.15 K, ±1 kJ/mol):

C4H6F3N:

| isomer | relative enthalpy (kJ/mol) |
| --- | --- |
| FCC/N=C\C(F)F | 17.0 |
| FCC/N=C/C(F)F | 0.0 |

C15H16N4O:

| isomer | relative enthalpy (kJ/mol) |
| --- | --- |
| C=C[C@H](Cc1cccnn1)Cc1cccnc1/C=N\O | 0.9 |
| C=C[C@H](Cc1cccnn1)Cc1cccnc1/C=N/O | 0.0 |